## Enthalpies of homolysis, computed (gas phase, 298.15 K, ±2 kJ/mol)

### CC(=S)c1ccc(C(F)(F)F)cc1

bond: radicals formed, enthalpy of homolysis (kJ/mol)
C-C: methyl radical ([CH3]) + FC(F)(F)c1ccc([C]=S)cc1, 351.1
C-H: [CH2]C(=S)c1ccc(C(F)(F)F)cc1 + hydrogen atom ([H]), 353.5
C-C: C[C]=S + FC(F)(F)c1cc[c]cc1, 412.6
C-C: CC(=S)c1cc[c]cc1 + F[C](F)F, 459.9
C-H: CC(=S)c1[c]cc(C(F)(F)F)cc1 + hydrogen atom ([H]), 468.6
C-H: CC(=S)c1c[c]c(C(F)(F)F)cc1 + hydrogen atom ([H]), 477.9
C-F: CC(=S)c1ccc([C](F)F)cc1 + fluorine atom ([F]), 482.6

### CC(=S)c1ccc(C)cc1

C-C: methyl radical ([CH3]) + Cc1ccc([C]=S)cc1, 348.3
C-H: [CH2]C(=S)c1ccc(C)cc1 + hydrogen atom ([H]), 356.5
C-H: [CH2]c1ccc(C(C)=S)cc1 + hydrogen atom ([H]), 366.1
C-C: C[C]=S + Cc1cc[c]cc1, 418.0
C-C: CC(=S)c1cc[c]cc1 + methyl radical ([CH3]), 434.9
C-H: CC(=S)c1[c]cc(C)cc1 + hydrogen atom ([H]), 465.6
C-H: CC(=S)c1c[c]c(C)cc1 + hydrogen atom ([H]), 470.6